Isomers (computed, gas phase, 298.15 K, ±0.3 kcal/mol):

C5H13O3P:

isomer: relative enthalpy (kcal/mol)
CO[C@@](O)(CO)P(C)C: 1.0
COCC(O)(O)P(C)C: 0.0

C15H20N4O4:

CN(COC(=O)c1cccnc1)[C@@]1([N+](=O)[O-])C[C@H]2CCN[C@H]2C1: 0.0
CN(COC(=O)c1cccnc1)[C@@]1([N+](=O)[O-])C[C@@H]2CCN[C@H]2C1: 11.7
CN(COC(=O)c1cccnc1)[C@@]1([N+](=O)[O-])C[C@@H]2CCN[C@@H]2C1: 3.0
CN(COC(=O)c1cccnc1)[C@@]1([N+](=O)[O-])C[C@H]2CCN[C@@H]2C1: 12.6

C9H16O3S:

C[S@@](=O)[C@H](O)/C=C\C(=O)C(C)(C)C: 0.0
C[S@@](=O)[C@@H](O)/C=C\C(=O)C(C)(C)C: 2.1
C[S@@](=O)[C@H](O)/C=C/C(=O)C(C)(C)C: 1.8
C[S@@](=O)[C@@H](O)/C=C/C(=O)C(C)(C)C: 0.7

C14H13ClO:

C=CO[C@@H](C#CC)/C=C\c1ccc(Cl)cc1: 1.3
C=CO[C@@H](C#CC)/C=C/c1ccc(Cl)cc1: 0.0

C10H13FN2O2:

Oc1ccccc1O[C@@H]1NCC[C@@H](F)N1: 0.0
Oc1ccccc1O[C@@H]1NCC[C@H](F)N1: 2.2

C4H5BrF2O2:

O=C(CC(F)F)[C@@H](O)Br: 15.1
O=C(CBr)OCC(F)F: 12.7
O=C(O)[C@@H](CBr)C(F)F: 0.0
O=C(CBr)[C@@H](O)C(F)F: 19.9

C9H9NO2S:

COC(=O)/C=C\C=N\c1cccs1: 1.1
COC(=O)/C=C\C=N/c1cccs1: 6.8
COC(=O)/C=C/C=N/c1cccs1: 0.0
COC(=O)/C=C/C=N\c1cccs1: 5.0

C6H12F2O3:

OCC[C@@H](O)[C@@H](O)CC(F)F: 0.0
OCC[C@@H](O)[C@H](O)CC(F)F: 0.0